**Conformers (computed, isolated molecules, atoms numbered as in the SMILES, hydrogens last, ±0.1 kcal/mol)**

CO[C@@H]1C[C@H](C(=O)O)CS1

conformer,shape,energy above the lowest (kcal/mol)
1,C1-O2-C3-C4 -179°; C4-C5-C6-O7 -129°; C5-C6-O8-H18 179°,0.00
2,C1-O2-C3-C4 -177°; C4-C5-C6-O7 54°; C5-C6-O8-H18 -179°,1.26
3,C1-O2-C3-C4 -172°; C4-C5-C6-O7 -113°; C5-C6-O8-H18 -179°,1.61
4,C1-O2-C3-C4 -173°; C4-C5-C6-O7 -11°; C5-C6-O8-H18 178°,1.63
5,C1-O2-C3-C4 -73°; C4-C5-C6-O7 46°; C5-C6-O8-H18 -179°,2.99

CO[C@@H]1C[C@@H](C(=O)O)NC[C@H]1F

conformer,shape,energy above the lowest (kcal/mol)
1,C1-O2-C3-C4 -79°; C4-C5-C6-O7 -30°; C5-C6-O8-H20 -4°; O2 on C3 axial; C6 on C5 equatorial; F12 on C11 axial; hydrogen bond O8-H···N9 1.98 Å,0.00
2,C1-O2-C3-C4 -152°; C4-C5-C6-O7 -29°; C5-C6-O8-H20 -4°; O2 on C3 axial; C6 on C5 equatorial; F12 on C11 axial; hydrogen bond O8-H···N9 1.98 Å,0.83
3,C1-O2-C3-C4 -158°; C4-C5-C6-O7 141°; C5-C6-O8-H20 -176°; O2 on C3 equatorial; C6 on C5 axial; F12 on C11 equatorial,1.20
4,C1-O2-C3-C4 -155°; C4-C5-C6-O7 92°; C5-C6-O8-H20 176°; O2 on C3 axial; C6 on C5 equatorial; F12 on C11 axial,1.21
5,C1-O2-C3-C4 -76°; C4-C5-C6-O7 -87°; C5-C6-O8-H20 -177°; O2 on C3 axial; C6 on C5 equatorial; F12 on C11 axial,1.48

CO[C@@H]1C[C@H](C(=O)O)NC[C@H]1F

conformer,shape,energy above the lowest (kcal/mol)
1,C1-O2-C3-C4 -160°; C4-C5-C6-O7 -141°; C5-C6-O8-H20 177°; O2 on C3 equatorial; C6 on C5 equatorial; F12 on C11 equatorial,0.00
2,C1-O2-C3-C4 -82°; C4-C5-C6-O7 -140°; C5-C6-O8-H20 177°; O2 on C3 equatorial; C6 on C5 equatorial; F12 on C11 equatorial,0.52
3,C1-O2-C3-C4 -159°; C4-C5-C6-O7 16°; C5-C6-O8-H20 -179°; O2 on C3 equatorial; C6 on C5 equatorial; F12 on C11 equatorial,0.59
4,C1-O2-C3-C4 -80°; C4-C5-C6-O7 18°; C5-C6-O8-H20 -179°; O2 on C3 equatorial; C6 on C5 equatorial; F12 on C11 equatorial,0.98
5,C1-O2-C3-C4 -159°; C4-C5-C6-O7 27°; C5-C6-O8-H20 4°; O2 on C3 equatorial; C6 on C5 equatorial; F12 on C11 equatorial; hydrogen bond O8-H···N9 2.01 Å,1.22

CO[C@@H]1C[C@@H](C(=O)O)NCN1

conformer,shape,energy above the lowest (kcal/mol)
1,C1-O2-C3-C4 -175°; C4-C5-C6-O7 96°; C5-C6-O8-H19 176°; O2 on C3 axial; C6 on C5 equatorial,0.00
2,C1-O2-C3-C4 -75°; C4-C5-C6-O7 -30°; C5-C6-O8-H19 -4°; O2 on C3 axial; C6 on C5 equatorial; hydrogen bond O8-H···N9 1.99 Å,0.16
3,C1-O2-C3-C4 -167°; C4-C5-C6-O7 -19°; C5-C6-O8-H19 177°; O2 on C3 equatorial; C6 on C5 axial,1.44
4,C1-O2-C3-C4 -172°; C4-C5-C6-O7 116°; C5-C6-O8-H19 -179°,2.22
5,C1-O2-C3-C4 -174°; C4-C5-C6-O7 -82°; C5-C6-O8-H19 3°; O2 on C3 axial; C6 on C5 equatorial; hydrogen bond O8-H···N9 1.97 Å,2.43

CO[C@@H]1C[C@@H](C(=O)O)S[C@@H](CN)N1

conformer,shape,energy above the lowest (kcal/mol)
1,C1-O2-C3-C4 -171°; C4-C5-C6-O7 -129°; C5-C6-O8-H21 179°; S9-C10-C11-N12 70°; C10-C11-N12-H25 -73°; O2 on C3 axial; C6 on C5 equatorial; C11 on C10 equatorial,0.00
2,C1-O2-C3-C4 -170°; C4-C5-C6-O7 10°; C5-C6-O8-H21 -179°; S9-C10-C11-N12 -172°; C10-C11-N12-H25 68°; O2 on C3 axial; C6 on C5 equatorial; C11 on C10 equatorial,0.16
3,C1-O2-C3-C4 -171°; C4-C5-C6-O7 113°; C5-C6-O8-H21 179°; S9-C10-C11-N12 -173°; C10-C11-N12-H25 68°; O2 on C3 axial; C6 on C5 equatorial; C11 on C10 equatorial,0.79
4,C1-O2-C3-C4 -169°; C4-C5-C6-O7 13°; C5-C6-O8-H21 -178°; S9-C10-C11-N12 -50°; C10-C11-N12-H25 -65°; O2 on C3 axial; C6 on C5 equatorial; C11 on C10 equatorial,2.20

CO[C@@H]1C[C@@H](C(=O)O)S[C@H](CN)N1

conformer,shape,energy above the lowest (kcal/mol)
1,C1-O2-C3-C4 -166°; C4-C5-C6-O7 34°; C5-C6-O8-H21 -176°; S9-C10-C11-N12 66°; C10-C11-N12-H25 -67°; O2 on C3 equatorial; C6 on C5 axial; C11 on C10 equatorial,0.00
2,C1-O2-C3-C4 -165°; C4-C5-C6-O7 -27°; C5-C6-O8-H21 -8°; S9-C10-C11-N12 173°; C10-C11-N12-H25 49°; O2 on C3 equatorial; C6 on C5 axial; C11 on C10 equatorial,0.11
3,C1-O2-C3-C4 -165°; C4-C5-C6-O7 -30°; C5-C6-O8-H21 -8°; S9-C10-C11-N12 63°; C10-C11-N12-H25 -75°; O2 on C3 equatorial; C6 on C5 axial; C11 on C10 equatorial,0.93
4,C1-O2-C3-C4 76°; C4-C5-C6-O7 40°; C5-C6-O8-H21 -177°; S9-C10-C11-N12 -69°; C10-C11-N12-H25 -165°; O2 on C3 equatorial; C6 on C5 axial; C11 on C10 equatorial,3.30
5,C1-O2-C3-C4 56°; C4-C5-C6-O7 36°; C5-C6-O8-H21 -177°; S9-C10-C11-N12 -62°; C10-C11-N12-H25 70°; O2 on C3 equatorial; C6 on C5 axial; C11 on C10 equatorial,4.11